## Enthalpies of isomers of C8H9N3O3, calculated (gas phase, 298.15 K, ±0.03 eV)

isomer                              enthalpy above the lowest of these (eV)
O/N=C\ON(/C=N\O)c1ccccc1            4.070
O=[N+]([O-])[C@@H]1CCc2c(CO)cnnc21  2.538
C#C[C@@H](O)CCC(=O)Nc1ncno1         1.390
CNc1cccc([N+](=O)[O-])c1C(N)=O      0.988
O=C(NCO)c1ccc(/C=N/O)nc1            0.000